Bond lengths and angles (calculated, isolated molecules, atoms numbered as in the SMILES, hydrogens last)

**CC(=O)[C@H]1N[C@@H]1N(C)C**

| bond | length (Å) |
| --- | --- |
| C1-C2 | 1.503 |
| C2=O3 | 1.217 |
| C2-C4 | 1.480 |
| C4-N5 | 1.472 |
| N5-C6 | 1.431 |
| C6-N7 | 1.419 |
| N7-C8 | 1.450 |
| N7-C9 | 1.450 |
| C6-C4 | 1.520 |
| C1-H10 | 1.085 |
| C1-H11 | 1.090 |
| C1-H12 | 1.091 |
| C4-H13 | 1.081 |
| N5-H14 | 1.017 |
| C6-H15 | 1.085 |
| C8-H16 | 1.088 |
| C8-H17 | 1.085 |
| C8-H18 | 1.100 |
| C9-H19 | 1.089 |
| C9-H20 | 1.088 |
| C9-H21 | 1.100 |

| angle | value (degrees) |
| --- | --- |
| C1-C2-O3 | 122.5 |
| C1-C2-C4 | 117.1 |
| O3-C2-C4 | 120.4 |
| C2-C4-N5 | 117.1 |
| C2-C4-C6 | 115.3 |
| N5-C4-C6 | 57.1 |
| C4-N5-C6 | 63.1 |
| N5-C6-N7 | 119.1 |
| N5-C6-C4 | 59.8 |
| N7-C6-C4 | 124.6 |
| C6-N7-C8 | 115.1 |
| C6-N7-C9 | 110.8 |
| C8-N7-C9 | 111.6 |

**C#CCOC(=O)Cc1ccc(C)cc1**

| bond | length (Å) |
| --- | --- |
| C1#C2 | 1.204 |
| C2-C3 | 1.456 |
| C3-O4 | 1.436 |
| O4-C5 | 1.347 |
| C5=O6 | 1.203 |
| C5-C7 | 1.507 |
| C7-C8 | 1.510 |
| C8:C9 | 1.393 |
| C9:C10 | 1.389 |
| C10:C11 | 1.395 |
| C11-C12 | 1.503 |
| C11:C13 | 1.394 |
| C13:C14 | 1.390 |
| C14:C8 | 1.393 |
| C1-H15 | 1.062 |
| C3-H16 | 1.089 |
| C3-H17 | 1.089 |
| C7-H18 | 1.087 |
| C7-H19 | 1.088 |
| C9-H20 | 1.082 |
| C10-H21 | 1.082 |
| C12-H22 | 1.088 |
| C12-H23 | 1.091 |
| C12-H24 | 1.089 |
| C13-H25 | 1.082 |
| C14-H26 | 1.082 |

| angle | value (degrees) |
| --- | --- |
| C1-C2-C3 | 178.7 |
| C2-C3-O4 | 108.1 |
| C3-O4-C5 | 113.8 |
| O4-C5-O6 | 123.4 |
| O4-C5-C7 | 111.0 |
| O6-C5-C7 | 125.6 |
| C5-C7-C8 | 109.9 |
| C7-C8-C9 | 120.8 |
| C7-C8-C14 | 120.4 |
| C9-C8-C14 | 118.7 |
| C8-C9-C10 | 120.5 |
| C9-C10-C11 | 121.0 |
| C10-C11-C12 | 120.8 |
| C10-C11-C13 | 118.1 |

**C=C[C@H]1C[C@H]([C@H](O)c2cccc(Cc3nnc(O)o3)c2)[C@H]1C**

| bond | length (Å) |
| --- | --- |
| C1=C2 | 1.333 |
| C2-C3 | 1.489 |
| C3-C4 | 1.552 |
| C4-C5 | 1.542 |
| C5-C6 | 1.519 |
| C6-O7 | 1.419 |
| C6-C8 | 1.512 |
| C8:C9 | 1.396 |
| C9:C10 | 1.387 |
| C10:C11 | 1.393 |
| C11:C12 | 1.390 |
| C12-C13 | 1.513 |
| C13-C14 | 1.482 |
| C14:N15 | 1.285 |
| N15:N16 | 1.410 |
| N16:C17 | 1.285 |
| C17-O18 | 1.323 |
| C17:O19 | 1.339 |
| C12:C20 | 1.396 |
| C5-C21 | 1.546 |
| C21-C22 | 1.513 |
| C21-C3 | 1.563 |
| C20:C8 | 1.391 |
| O19:C14 | 1.373 |
| C1-H23 | 1.080 |
| C1-H24 | 1.082 |
| C2-H25 | 1.087 |
| C3-H26 | 1.090 |
| C4-H27 | 1.089 |
| C4-H28 | 1.087 |
| C5-H29 | 1.093 |
| C6-H30 | 1.097 |
| O7-H31 | 0.960 |
| C9-H32 | 1.083 |
| C10-H33 | 1.081 |
| C11-H34 | 1.082 |
| C13-H35 | 1.090 |
| C13-H36 | 1.089 |
| O18-H37 | 0.963 |
| C20-H38 | 1.083 |
| C21-H39 | 1.091 |
| C22-H40 | 1.090 |
| C22-H41 | 1.091 |
| C22-H42 | 1.090 |

| angle | value (degrees) |
| --- | --- |
| C1-C2-C3 | 124.5 |
| C2-C3-C4 | 112.7 |
| C2-C3-C21 | 114.2 |
| C4-C3-C21 | 87.8 |
| C3-C4-C5 | 88.9 |
| C4-C5-C6 | 118.5 |
| C4-C5-C21 | 88.8 |
| C6-C5-C21 | 119.2 |
| C5-C6-O7 | 107.5 |
| C5-C6-C8 | 110.7 |
| O7-C6-C8 | 112.4 |
| C6-C8-C9 | 119.7 |
| C6-C8-C20 | 121.1 |
| C9-C8-C20 | 119.2 |